**Isomers (calculated, isolated molecules, 298.15 K)**

C5H9F3N2O2 (±0.9 kJ/mol):

isomer,relative enthalpy (kJ/mol)
CO/C(COC(F)(F)F)=N\CN,14
CO/C(COC(F)(F)F)=N/CN,0

C13H13N3O3 (±3 kJ/mol):

isomer,relative enthalpy (kJ/mol)
O=[N+]([O-])c1ccccc1Cc1nnccc1CCO,369
COC(=O)c1cncc(/C(C#C/C=N\O)=C/CN)c1,359
C#CCCOc1cccc(COc2cnn[nH]2)c1O,355
CC(=O)O[C@H](c1ccc2c(c1)CCO2)c1cnn[nH]1,81
O=C(Oc1cncc2cncnc12)[C@H]1CCCOC1,39
CCOc1cccc(C(=O)c2cc(C(N)=O)n[nH]2)c1,0

C9H12N2O2 (±1 kJ/mol):

isomer,relative enthalpy (kJ/mol)
C=C[C@H](OC/C=C\CC#N)C(N)=O,6
C=C[C@H](OC/C=C/CC#N)C(N)=O,0

C6H14NOPS (±0.8 kJ/mol):

isomer,relative enthalpy (kJ/mol)
CP(C)[C@H]1CC[C@@H](NO)S1,2
CP(C)[C@H]1CC[C@H](NO)S1,0

C8H13FN2O4S (±1.1 kJ/mol):

isomer,relative enthalpy (kJ/mol)
NS(=O)(=O)[C@H]1[C@H]2CCC[C@@H]2[C@H](F)[C@H]1[N+](=O)[O-],38
NS(=O)(=O)[C@H]1[C@H]2CCC[C@H]2[C@@H](F)[C@H]1[N+](=O)[O-],23
NS(=O)(=O)[C@H]1[C@H]2CCC[C@@H]2[C@H](F)[C@@H]1[N+](=O)[O-],18
NS(=O)(=O)[C@H]1[C@H]2CCC[C@H]2[C@H](F)[C@H]1[N+](=O)[O-],0

C8H11ClO (±0.8 kJ/mol):

isomer,relative enthalpy (kJ/mol)
CC(=O)C/C=C\C=C/CCl,8
CC(=O)C/C=C/C=C\CCl,7
CC(=O)C/C=C\C=C\CCl,5
CC(=O)C/C=C/C=C/CCl,0

C8H12O3 (±0.9 kJ/mol):

isomer,relative enthalpy (kJ/mol)
C=CCC/C(O)=C\CC(=O)O,14
C=CCC/C(O)=C/CC(=O)O,0

C14H26N4O3S (±1.3 kJ/mol):

isomer,relative enthalpy (kJ/mol)
CO[C@H]1C[C@H](N)N(C(=O)[C@@H]2CCSCC[C@H]2/C=N\O)[C@H](C)N1,20
CO[C@H]1C[C@@H](N)N(C(=O)[C@H]2CCSCC[C@@H]2/C=N/O)[C@@H](C)N1,13
CO[C@H]1C[C@H](N)N(C(=O)[C@@H]2CCSCC[C@@H]2/C=N/O)[C@@H](C)N1,3
CO[C@H]1C[C@H](N)N(C(=O)[C@H]2CCSCC[C@@H]2/C=N/O)[C@H](C)N1,0